## Calculated enthalpies of homolysis (gas phase, 298.15 K, from a machine-learned potential, ±2 kJ/mol)

### NCC(=O)Nc1cccc(F)c1

bond: radicals formed | enthalpy of homolysis (kJ/mol)
C-N: amino radical ([NH2]) + [CH2]C(=O)Nc1cccc(F)c1 | 355
C-C: [CH2]N + O=[C]Nc1cccc(F)c1 | 349
C-N: NC[C]=O + [NH]c1cccc(F)c1 | 359
C-N: [NH]C(=O)CN + Fc1c[c]ccc1 | 472
C-F: NCC(=O)Nc1c[c]ccc1 + fluorine atom ([F]) | 530
N-H: [NH]CC(=O)Nc1cccc(F)c1 + hydrogen atom ([H]) | 418
C-H: N[CH]C(=O)Nc1cccc(F)c1 + hydrogen atom ([H]) | 356
N-H: NCC(=O)[N]c1cccc(F)c1 + hydrogen atom ([H]) | 416
C-H: NCC(=O)Nc1[c]ccc(F)c1 + hydrogen atom ([H]) | 478
C-H: NCC(=O)Nc1c[c]cc(F)c1 + hydrogen atom ([H]) | 473
C-H: NCC(=O)Nc1cc[c]c(F)c1 + hydrogen atom ([H]) | 485
C-H: NCC(=O)Nc1[c]c(F)ccc1 + hydrogen atom ([H]) | 485

### NCC(=O)Nc1cccc(O)c1

C-N: amino radical ([NH2]) + [CH2]C(=O)Nc1cccc(O)c1 | 354
C-C: [CH2]N + O=[C]Nc1cccc(O)c1 | 348
C-N: NC[C]=O + [NH]c1cccc(O)c1 | 359
C-N: [NH]C(=O)CN + Oc1c[c]ccc1 | 474
C-O: NCC(=O)Nc1c[c]ccc1 + hydroxyl radical ([OH]) | 470
N-H: [NH]CC(=O)Nc1cccc(O)c1 + hydrogen atom ([H]) | 418
C-H: N[CH]C(=O)Nc1cccc(O)c1 + hydrogen atom ([H]) | 359
N-H: NCC(=O)[N]c1cccc(O)c1 + hydrogen atom ([H]) | 418
C-H: NCC(=O)Nc1[c]ccc(O)c1 + hydrogen atom ([H]) | 478
C-H: NCC(=O)Nc1c[c]cc(O)c1 + hydrogen atom ([H]) | 472
C-H: NCC(=O)Nc1cc[c]c(O)c1 + hydrogen atom ([H]) | 480
O-H: NCC(=O)Nc1cccc([O])c1 + hydrogen atom ([H]) | 369
C-H: NCC(=O)Nc1[c]c(O)ccc1 + hydrogen atom ([H]) | 476